Enthalpies of isomers, computed (gas phase, 298.15 K):

C6H11NO3 (±0.5 kcal/mol)

| isomer | relative enthalpy (kcal/mol) |
| --- | --- |
| O=C1C[C@H](O)CCN1CO | 0.0 |
| O=C1C[C@H](CO)CN1CO | 2.6 |
| O=C1C[C@H](CO)CCN1O | 33.1 |
| CO[C@H]1CCN(O)C(=O)C1 | 41.4 |
| CON1CC[C@H](O)CC1=O | 44.0 |

C13H16O3 (±0.3 kcal/mol)

| isomer | relative enthalpy (kcal/mol) |
| --- | --- |
| C=C[C@H](C[C@@H](C=C)c1ccco1)C(=O)OC | 0.0 |
| C=C[C@@H](C[C@@H](C=C)C(=O)OC)c1ccco1 | 0.1 |

C7H13BO3 (±0.2 kcal/mol)

| isomer | relative enthalpy (kcal/mol) |
| --- | --- |
| CC(C)CC(=O)/C=C\B(O)O | 0.0 |
| CC(C)CC(=O)/C=C/B(O)O | 3.3 |

C5H13NOSi (±0.18 kcal/mol)

| isomer | relative enthalpy (kcal/mol) |
| --- | --- |
| C[Si](C)(C)C/C=N\O | 0.0 |
| C[Si](C)(C)C/C=N/O | 1.1 |